**Conformers (computed, gas phase, atoms numbered as in the SMILES, hydrogens last, ±0.1 kcal/mol)**

**CP(C)n1ccc([C@@H](O)[C@@H]2CCCc3ncccc32)c1**

conformer	shape	energy above the lowest (kcal/mol)
1	C1-P2-N4-C5 117°; C6-C7-C8-O9 121°; C7-C8-O9-H30 -32°; C7-C8-C10-C11 71°	0.00
2	C1-P2-N4-C5 112°; C6-C7-C8-O9 126°; C7-C8-O9-H30 -35°; C7-C8-C10-C11 70°	0.29
3	C1-P2-N4-C5 52°; C6-C7-C8-O9 -59°; C7-C8-O9-H30 -34°; C7-C8-C10-C11 71°	1.57
4	C1-P2-N4-C5 134°; C6-C7-C8-O9 -57°; C7-C8-O9-H30 -34°; C7-C8-C10-C11 70°	1.67
5	C1-P2-N4-C5 130°; C6-C7-C8-O9 141°; C7-C8-O9-H30 -44°; C7-C8-C10-C11 -177°	1.90

**CP(C)n1ccc2c1CC[C@@H]2S(=O)(=O)[C@@H]1COC[C@@H](C(C)(C)C)C1**

conformer	shape	energy above the lowest (kcal/mol)
1	C1-P2-N4-C5 49°; C10-C11-S12-O13 55°; C11-S12-C15-C16 -76°; C18-C19-C20-C21 -167°	0.00
2	C1-P2-N4-C5 -137°; C10-C11-S12-O13 75°; C11-S12-C15-C16 -57°; C18-C19-C20-C21 -50°	0.31
3	C1-P2-N4-C5 51°; C10-C11-S12-O13 56°; C11-S12-C15-C16 -81°; C18-C19-C20-C21 -62°; S12 on C15 axial; C20 on C19 equatorial	0.49
4	C1-P2-N4-C5 47°; C10-C11-S12-O13 80°; C11-S12-C15-C16 -153°; C18-C19-C20-C21 -50°	0.73
5	C1-P2-N4-C5 136°; C10-C11-S12-O13 72°; C11-S12-C15-C16 -54°; C18-C19-C20-C21 -167°	2.28